Calculated forces (±0.9 kJ/mol/Å), one bond to hydrogen stretched or pressed. Atoms in the order of the SMILES, hydrogens last

| molecule | bond | relaxed length (Å) | length (Å) | force on H, away from its neighbour (kJ/mol/Å) | energy above the relaxed shape (kJ/mol) |
| --- | --- | --- | --- | --- | --- |
| CC(C)(C)C[C@@H](Br)C(C)(C)C | C10–H27 | 1.089 | 1.416 | -436.4 | 96.3 |